Conformers, computed (gas phase, atoms numbered as in the SMILES, hydrogens last, machine-learned potential, ±0.004 eV)

CO[C@@H]1CC[C@@H](OC)CC1

conformer	shape	energy above the lowest (eV)
1	C1-O2-C3-C4 -170°; C5-C6-O7-C8 -170°; O2 on C3 axial; O7 on C6 axial	0.000
2	C1-O2-C3-C4 -74°; C5-C6-O7-C8 -165°; O2 on C3 equatorial; O7 on C6 equatorial	0.015
3	C1-O2-C3-C4 -165°; C5-C6-O7-C8 -165°; O2 on C3 equatorial; O7 on C6 equatorial	0.016
4	C1-O2-C3-C4 59°; C5-C6-O7-C8 -163°; O2 on C3 equatorial; O7 on C6 equatorial	0.111
5	C1-O2-C3-C4 63°; C5-C6-O7-C8 64°; O2 on C3 equatorial; O7 on C6 equatorial	0.201

CO[C@@H]1CC[C@H]([N+](=O)[O-])CC1

conformer	shape	energy above the lowest (eV)
1	C1-O2-C3-C4 -169°; C5-C6-N7-O8 -64°; O2 on C3 axial; N7 on C6 equatorial	0.000
2	C1-O2-C3-C4 -70°; C5-C6-N7-O8 18°; O2 on C3 equatorial; N7 on C6 axial	0.044
3	C1-O2-C3-C4 63°; C5-C6-N7-O8 -62°; O2 on C3 equatorial; N7 on C6 axial	0.166
4	C1-O2-C3-C4 -64°; C5-C6-N7-O8 150°	0.224
5	C1-O2-C3-C4 -160°; C5-C6-N7-O8 -31°	0.231

CO[C@@H]1CC[C@@H](c2ccccc2)CC1

conformer	shape	energy above the lowest (eV)
1	C1-O2-C3-C4 -164°; C5-C6-C7-C8 -118°; O2 on C3 equatorial; C7 on C6 equatorial	0.000
2	C1-O2-C3-C4 64°; C5-C6-C7-C8 -118°; O2 on C3 equatorial; C7 on C6 equatorial	0.090
3	C1-O2-C3-C4 -80°; C5-C6-C7-C8 54°	0.271
4	C1-O2-C3-C4 -167°; C5-C6-C7-C8 30°	0.339

CS(=O)(=O)[C@@H]1CC[C@H](C(F)(F)F)CC1

conformer	shape	energy above the lowest (eV)
1	C1-S2-C5-C6 -166°; C7-C8-C9-F10 -62°; S2 on C5 axial; C9 on C8 equatorial	0.000
2	C1-S2-C5-C6 64°; C7-C8-C9-F10 -63°; S2 on C5 equatorial; C9 on C8 axial	0.010
3	C1-S2-C5-C6 -62°; C7-C8-C9-F10 57°; S2 on C5 equatorial; C9 on C8 axial	0.036
4	C1-S2-C5-C6 -180°; C7-C8-C9-F10 53°	0.140
5	C1-S2-C5-C6 -68°; C7-C8-C9-F10 53°	0.160

CS(=O)(=O)[C@@H]1CC[C@@H](C(F)(F)F)CC1

conformer	shape	energy above the lowest (eV)
1	C1-S2-C5-C6 -63°; C7-C8-C9-F10 -178°; S2 on C5 equatorial; C9 on C8 equatorial	0.000
2	C1-S2-C5-C6 64°; C7-C8-C9-F10 -178°; S2 on C5 equatorial; C9 on C8 equatorial	0.020
3	C1-S2-C5-C6 -166°; C7-C8-C9-F10 65°; S2 on C5 axial; C9 on C8 axial	0.117
4	C1-S2-C5-C6 -59°; C7-C8-C9-F10 -53°	0.198
5	C1-S2-C5-C6 -176°; C7-C8-C9-F10 59°	0.257

CS(=O)(=O)[C@@H]1CC[C@@H](C=O)CC1

conformer	shape	energy above the lowest (eV)
1	C1-S2-C5-C6 -62°; C7-C8-C9-O10 1°; S2 on C5 equatorial; C9 on C8 equatorial	0.000
2	C1-S2-C5-C6 62°; C7-C8-C9-O10 1°; S2 on C5 equatorial; C9 on C8 equatorial	0.028
3	C1-S2-C5-C6 -175°; C7-C8-C9-O10 -122°; S2 on C5 equatorial; C9 on C8 equatorial	0.041
4	C1-S2-C5-C6 -66°; C7-C8-C9-O10 -3°; S2 on C5 axial; C9 on C8 axial	0.048
5	C1-S2-C5-C6 84°; C7-C8-C9-O10 132°; S2 on C5 axial; C9 on C8 axial	0.190